**Calculated conformers (isolated molecules, atoms numbered as in the SMILES, hydrogens last, ±0.004 eV)**

**N[C@@H]1C[C@@H]1Cc1ccccc1**

| conformer | shape | relative energy (eV) |
| --- | --- | --- |
| 1 | H12-N1-C2-C3 -83°; C3-C4-C5-C6 -153°; C4-C5-C6-C7 -72° | 0.000 |
| 2 | H12-N1-C2-C3 -81°; C3-C4-C5-C6 -156°; C4-C5-C6-C7 103° | 0.001 |
| 3 | H12-N1-C2-C3 -80°; C3-C4-C5-C6 84°; C4-C5-C6-C7 -85° | 0.035 |
| 4 | H12-N1-C2-C3 136°; C3-C4-C5-C6 -154°; C4-C5-C6-C7 110° | 0.108 |
| 5 | H12-N1-C2-C3 37°; C3-C4-C5-C6 -163°; C4-C5-C6-C7 57° | 0.109 |

**N[C@@H]1C[C@H]1Cl**

| conformer | shape | relative energy (eV) |
| --- | --- | --- |
| 1 | H6-N1-C2-C3 -83° | 0.000 |
| 2 | H6-N1-C2-C3 146° | 0.077 |
| 3 | H6-N1-C2-C3 43° | 0.116 |

**N[C@@H]1C[C@@H]1Oc1ccccc1**

| conformer | shape | relative energy (eV) |
| --- | --- | --- |
| 1 | H12-N1-C2-C3 28°; C3-C4-O5-C6 -151°; C4-O5-C6-C7 2° | 0.000 |
| 2 | H12-N1-C2-C3 35°; C3-C4-O5-C6 81°; C4-O5-C6-C7 -1° | 0.028 |

**N[C@@H]1C[C@H]1c1ccco1**

| conformer | shape | relative energy (eV) |
| --- | --- | --- |
| 1 | H10-N1-C2-C3 -84°; C3-C4-C5-C6 -18° | 0.000 |
| 2 | H10-N1-C2-C3 -85°; C3-C4-C5-C6 155° | 0.058 |
| 3 | H10-N1-C2-C3 23°; C3-C4-C5-C6 91° | 0.104 |
| 4 | H10-N1-C2-C3 -70°; C3-C4-C5-C6 93° | 0.115 |
| 5 | H10-N1-C2-C3 -75°; C3-C4-C5-C6 -85° | 0.174 |

**NC[C@@H]1C[C@@H]1C(N)=O**

| conformer | shape | relative energy (eV) |
| --- | --- | --- |
| 1 | H9-N1-C2-C3 174°; N1-C2-C3-C4 150°; C4-C5-C6-N7 166°; C5-C6-N7-H17 -10° | 0.000 |
| 2 | H9-N1-C2-C3 176°; N1-C2-C3-C4 153°; C4-C5-C6-N7 -127°; C5-C6-N7-H17 177°; hydrogen bond N7-H···N1 2.07 Å | 0.029 |
| 3 | H9-N1-C2-C3 -180°; N1-C2-C3-C4 -2°; C4-C5-C6-N7 -31°; C5-C6-N7-H17 -176°; hydrogen bond N7-H···N1 1.98 Å | 0.053 |
| 4 | H9-N1-C2-C3 -57°; N1-C2-C3-C4 -6°; C4-C5-C6-N7 158°; C5-C6-N7-H17 174°; hydrogen bond N1-H···O8 2.16 Å | 0.060 |
| 5 | H9-N1-C2-C3 -67°; N1-C2-C3-C4 156°; C4-C5-C6-N7 41°; C5-C6-N7-H17 5°; hydrogen bond N1-H···O8 2.28 Å | 0.069 |

**NC[C@@H]1C[C@@H]1CC(=O)O**

| conformer | shape | relative energy (eV) |
| --- | --- | --- |
| 1 | H10-N1-C2-C3 -47°; N1-C2-C3-C4 161°; C4-C5-C6-C7 -155°; C5-C6-C7-O8 13°; C6-C7-O9-H20 -178°; hydrogen bond N1-H···O8 2.25 Å | 0.000 |
| 2 | H10-N1-C2-C3 93°; N1-C2-C3-C4 37°; C4-C5-C6-C7 -143°; C5-C6-C7-O8 100°; C6-C7-O9-H20 177°; hydrogen bond N1-H···O8 2.22 Å | 0.051 |
| 3 | H10-N1-C2-C3 61°; N1-C2-C3-C4 -86°; C4-C5-C6-C7 -149°; C5-C6-C7-O8 0°; C6-C7-O9-H20 180° | 0.062 |
| 4 | H10-N1-C2-C3 -54°; N1-C2-C3-C4 152°; C4-C5-C6-C7 86°; C5-C6-C7-O8 9°; C6-C7-O9-H20 -178° | 0.068 |
| 5 | H10-N1-C2-C3 61°; N1-C2-C3-C4 -88°; C4-C5-C6-C7 91°; C5-C6-C7-O8 9°; C6-C7-O9-H20 -179° | 0.076 |